## Geometry of C[C@@H](c1cnc(S(C)(=O)=O)[nH]1)[C@@]12CCCC[C@@H]1CNCCC2, C16H27N3O2S, computed (gas phase, Å, at the energy minimum)

49
C[C@@H](c1cnc(S(C)(=O)=O)[nH]1)[C@@]12CCCC[C@@H]1CNCCC2 C16H27N3O2S
C -1.518 0.995 2.015
C -0.570 0.016 1.315
C -1.311 -0.753 0.268
C -1.210 -2.053 -0.179
N -2.060 -2.286 -1.231
C -2.674 -1.141 -1.408
S -3.880 -0.761 -2.622
C -5.059 -2.050 -2.417
O -3.316 -0.880 -3.929
O -4.445 0.488 -2.192
N -2.277 -0.192 -0.526
C 0.737 0.679 0.753
C 1.320 1.647 1.800
C 1.798 0.970 3.079
C 2.856 -0.074 2.744
C 2.300 -1.085 1.750
C 1.778 -0.432 0.461
C 2.948 0.044 -0.418
N 2.703 -0.233 -1.830
C 1.846 0.742 -2.489
C 0.454 0.810 -1.876
C 0.419 1.509 -0.510
H -2.445 0.489 2.283
H -1.077 1.388 2.927
H -1.770 1.848 1.383
H -0.267 -0.719 2.061
H -0.565 -2.827 0.201
H -4.550 -2.997 -2.577
H -5.482 -1.990 -1.419
H -5.821 -1.885 -3.176
H -2.651 0.742 -0.493
H 2.180 2.148 1.346
H 0.598 2.437 2.016
H 0.964 0.488 3.598
H 2.200 1.718 3.763
H 3.199 -0.582 3.647
H 3.728 0.428 2.313
H 1.501 -1.650 2.238
H 3.063 -1.818 1.481
H 1.289 -1.211 -0.128
H 3.841 -0.514 -0.135
H 3.171 1.107 -0.240
H 3.586 -0.271 -2.318
H 2.280 1.755 -2.466
H 1.761 0.445 -3.535
H -0.174 1.380 -2.564
H 0.039 -0.198 -1.834
H -0.558 1.981 -0.373
H 1.122 2.346 -0.556

Rotational constants (GHz): 0.516, 0.161, 0.146